Reaction enthalpies from bond strengths, calculated (gas phase, 298.15 K, bond dissociation enthalpies in kJ/mol, ±2 kJ/mol):

O=CC1CCC(Br)CC1 + ClCl (chlorine) -> ClC1CCC(Br)CC1 + O=CCl
Broken: C-C in O=CC1CCC(Br)CC1 345.3, Cl-Cl in ClCl (chlorine) 242.0
Formed: C-Cl in ClC1CCC(Br)CC1 360.9, C-Cl in O=CCl 347.1
ΔH = 587.3 - 708.0 = -120.7 kJ/mol